Computed conformers (gas phase, atoms numbered as in the SMILES, hydrogens last, machine-learned potential, ±0.004 eV)

CC(C)[C@@H]1CN[C@@H](CO)O[C@H](C)C1

conformer  shape                                                                                   energy above the lowest (eV)
1          C1-C2-C4-C5 -165°; N6-C7-C8-O9 -56°; C7-C8-O9-H28 41°; hydrogen bond O9-H···N6 2.24 Å   0.000
2          C1-C2-C4-C5 -51°; N6-C7-C8-O9 -59°; C7-C8-O9-H28 45°; hydrogen bond O9-H···N6 2.29 Å    0.082
3          C1-C2-C4-C5 -171°; N6-C7-C8-O9 -179°; C7-C8-O9-H28 -44°                                 0.105
4          C1-C2-C4-C5 -47°; N6-C7-C8-O9 176°; C7-C8-O9-H28 -47°; hydrogen bond O9-H···O10 2.15 Å  0.107
5          C1-C2-C4-C5 -160°; N6-C7-C8-O9 -61°; C7-C8-O9-H28 -72°                                  0.162

C=CC[C@@](C)(N1CCCOC1)[C@]1(CO)COCc2ncncc21

conformer  shape                                                                                                                                             energy above the lowest (eV)
1          C1-C2-C3-C4 117°; C2-C3-C4-C5 -42°; C3-C4-N6-C7 -20°; C3-C4-C12-C13 -164°; C4-C12-C13-O14 -67°; C4 on N6 equatorial                               0.000
2          C1-C2-C3-C4 119°; C2-C3-C4-C5 -46°; C3-C4-N6-C7 -149°; C3-C4-C12-C13 -163°; C4-C12-C13-O14 -67°; C4 on N6 equatorial                              0.005
3          C1-C2-C3-C4 109°; C2-C3-C4-C5 -44°; C3-C4-N6-C7 -13°; C3-C4-C12-C13 -166°; C4-C12-C13-O14 177°; C4 on N6 axial; hydrogen bond O14-H···O16 1.98 Å  0.079
4          C1-C2-C3-C4 -142°; C2-C3-C4-C5 177°; C3-C4-N6-C7 -146°; C3-C4-C12-C13 -176°; C4-C12-C13-O14 -179°; C4 on N6 equatorial                            0.148
5          C1-C2-C3-C4 124°; C2-C3-C4-C5 164°; C3-C4-N6-C7 1°; C3-C4-C12-C13 179°; C4-C12-C13-O14 178°; C4 on N6 axial; hydrogen bond O14-H···O16 1.98 Å     0.150

CC(=O)c1cc(F)cnc1/C=C(/C=N/O)S(C)(=O)=O

conformer  shape                                                                                                      energy above the lowest (eV)
1          C1-C2-C4-C5 -10°; N9-C10-C11-C12 67°; C11-C12-C13-N14 33°; C13-N14-O15-H27 -178°; C11-C12-S16-C17 -94°     0.000
2          C1-C2-C4-C5 31°; N9-C10-C11-C12 -122°; C11-C12-C13-N14 173°; C13-N14-O15-H27 -177°; C11-C12-S16-C17 -119°  0.022
3          C1-C2-C4-C5 -150°; N9-C10-C11-C12 61°; C11-C12-C13-N14 29°; C13-N14-O15-H27 -177°; C11-C12-S16-C17 -93°    0.029
4          C1-C2-C4-C5 -32°; N9-C10-C11-C12 126°; C11-C12-C13-N14 -35°; C13-N14-O15-H27 178°; C11-C12-S16-C17 116°    0.039
5          C1-C2-C4-C5 19°; N9-C10-C11-C12 -77°; C11-C12-C13-N14 -164°; C13-N14-O15-H27 176°; C11-C12-S16-C17 108°    0.054

CC(=O)c1cc(F)cnc1/C=C(/C=N\O)S(C)(=O)=O

conformer  shape                                                                                                    energy above the lowest (eV)
1          C1-C2-C4-C5 -11°; N9-C10-C11-C12 70°; C11-C12-C13-N14 27°; C13-N14-O15-H27 177°; C11-C12-S16-C17 -93°    0.000
2          C1-C2-C4-C5 -6°; N9-C10-C11-C12 67°; C11-C12-C13-N14 26°; C13-N14-O15-H27 177°; C11-C12-S16-C17 -93°     0.000
3          C1-C2-C4-C5 151°; N9-C10-C11-C12 -65°; C11-C12-C13-N14 -12°; C13-N14-O15-H27 -177°; C11-C12-S16-C17 90°  0.034
4          C1-C2-C4-C5 -31°; N9-C10-C11-C12 88°; C11-C12-C13-N14 122°; C13-N14-O15-H27 176°; C11-C12-S16-C17 -81°   0.074